Electron affinities of radicals (computed, gas phase, 298.15 K, machine-learned potential, ±1.7 kJ/mol)

radical,anion,electron affinity (kJ/mol)
CC([O])=NO,CC([O-])=NO,227